## Effects of one substituent, calculated (isolated molecules, 298.15 K, ±2 kJ/mol)

### Bond dissociation enthalpy

{"substituent": "ethynyl", "molecule": "C#CCC(C)(OC)OC", "product": "C#CCC(C)([O])OC + [CH3]", "bond_dissociation_enthalpy_kj_per_mol": 353.2}
{"substituent": "methoxycarbonyl", "molecule": "COC(=O)CC(C)(OC)OC", "product": "COC(=O)CC(C)([O])OC + [CH3]", "bond_dissociation_enthalpy_kj_per_mol": 350.6}
{"substituent": "hydroxy", "molecule": "COC(C)(CO)OC", "product": "[CH3] + COC(C)([O])CO", "bond_dissociation_enthalpy_kj_per_mol": 345.2}
{"substituent": "vinyl", "molecule": "C=CCC(C)(OC)OC", "product": "C=CCC(C)([O])OC + [CH3]", "bond_dissociation_enthalpy_kj_per_mol": 347.6}
{"substituent": "H", "molecule": "COC(C)(C)OC", "product": "[CH3] + COC(C)(C)[O]", "bond_dissociation_enthalpy_kj_per_mol": 349.4}
{"substituent": "phenyl", "molecule": "COC(C)(Cc1ccccc1)OC", "product": "[CH3] + COC(C)([O])Cc1ccccc1", "bond_dissociation_enthalpy_kj_per_mol": 348.0}
{"substituent": "allyl", "molecule": "C=CCCC(C)(OC)OC", "product": "C=CCCC(C)([O])OC + [CH3]", "bond_dissociation_enthalpy_kj_per_mol": 348.0}

### Hydrolysis of the C(=O)-O bond with O

{"substituent": "nitro", "molecule": "O=C(CO)OC[N+](=O)[O-]", "product": "O=C(O)CO + O=[N+]([O-])CO", "reaction_enthalpy_kj_per_mol": -3.6}
{"substituent": "acetyl", "molecule": "CC(=O)COC(=O)CO", "product": "CC(=O)CO + O=C(O)CO", "reaction_enthalpy_kj_per_mol": 3.3}
{"substituent": "H", "molecule": "COC(=O)CO", "product": "CO + O=C(O)CO", "reaction_enthalpy_kj_per_mol": 21.5}
{"substituent": "hydroxymethyl", "molecule": "O=C(CO)OCCO", "product": "O=C(O)CO + OCCO", "reaction_enthalpy_kj_per_mol": 15.3}
{"substituent": "trifluoromethyl", "molecule": "O=C(CO)OCC(F)(F)F", "product": "O=C(O)CO + OCC(F)(F)F", "reaction_enthalpy_kj_per_mol": 4.8}
{"substituent": "cyano", "molecule": "N#CCOC(=O)CO", "product": "N#CCO + O=C(O)CO", "reaction_enthalpy_kj_per_mol": 6.1}
{"substituent": "carbamoyl", "molecule": "NC(=O)COC(=O)CO", "product": "NC(=O)CO + O=C(O)CO", "reaction_enthalpy_kj_per_mol": 5.7}
{"substituent": "bromo", "molecule": "O=C(CO)OCBr", "product": "O=C(O)CO + OCBr", "reaction_enthalpy_kj_per_mol": 1.2}